Calculated conformers (gas phase, atoms numbered as in the SMILES, hydrogens last, from a machine-learned potential, ±0.1 kcal/mol):

O=C([C@]12CCCC[C@H]1CCCN2)[C@]12CNCS[C@@H]1[C@H]1CCC[C@@H]1S2

conformer	shape	energy above the lowest (kcal/mol)
1	O1-C2-C3-C4 35°; O1-C2-C13-C14 131°	0.00
2	O1-C2-C3-C4 127°; O1-C2-C13-C14 140°; hydrogen bond N15-H···N12 2.17 Å	0.60
3	O1-C2-C3-C4 31°; O1-C2-C13-C14 136°	1.13
4	O1-C2-C3-C4 52°; O1-C2-C13-C14 125°	2.01

O=C([C@]12CCCC[C@H]1CCCN2)[C@@]12CNCS[C@H]1[C@H]1CCC[C@@H]1S2

conformer	shape	energy above the lowest (kcal/mol)
1	O1-C2-C3-C4 -9°; O1-C2-C13-C14 -144°; C2 on C3 axial; N12 on C3 equatorial; C9 on C8 axial; C2 on C3 equatorial; C4 on C3 axial; C7 on C8 equatorial; C2 on C13 axial; S24 on C13 equatorial; C19 on C18 equatorial; hydrogen bond N12-H···N15 1.99 Å	0.00
2	O1-C2-C3-C4 91°; O1-C2-C13-C14 -142°	2.55
3	O1-C2-C3-C4 83°; O1-C2-C13-C14 -136°	2.83
4	O1-C2-C3-C4 -138°; O1-C2-C13-C14 -138°	4.18
5	O1-C2-C3-C4 -136°; O1-C2-C13-C14 -140°; hydrogen bond N12-H···O1 1.98 Å	4.24

CCc1cnccc1C=O

conformer	shape	energy above the lowest (kcal/mol)
1	C1-C2-C3-C4 -98°; C7-C8-C9-O10 176°	0.00
2	C1-C2-C3-C4 0°; C7-C8-C9-O10 -180°	1.09
3	C1-C2-C3-C4 0°; C7-C8-C9-O10 0°	1.84

O=C(O)c1ccc2nc(C3CC3)[nH]c2c1

conformer	shape	energy above the lowest (kcal/mol)
1	O1-C2-O3-H16 0°; O1-C2-C4-C5 -180°; N8-C9-C10-C11 -34°	0.00
2	O1-C2-O3-H16 0°; O1-C2-C4-C5 -1°; N8-C9-C10-C11 -34°	0.21
3	O1-C2-O3-H16 0°; O1-C2-C4-C5 -180°; N8-C9-C10-C11 145°	1.64
4	O1-C2-O3-H16 0°; O1-C2-C4-C5 -1°; N8-C9-C10-C11 144°	1.87
5	O1-C2-O3-H16 -172°; O1-C2-C4-C5 -161°; N8-C9-C10-C11 -33°	5.60

C/C(=N\O)c1nnc(Oc2ncc(C)nc2N)n1B(O)O

conformer	shape	energy above the lowest (kcal/mol)
1	C2-N3-O4-H25 -180°; C1-C2-C5-N6 -17°; N7-C8-O9-C10 73°; C8-O9-C10-N11 100°; N15-C16-N17-H30 -150°; hydrogen bond N17-H···N7 2.14 Å; hydrogen bond O20-H···N3 1.74 Å; hydrogen bond O21-H···N11 1.92 Å	0.00
2	C2-N3-O4-H25 179°; C1-C2-C5-N6 -104°; N7-C8-O9-C10 84°; C8-O9-C10-N11 26°; N15-C16-N17-H30 -18°	9.23
3	C2-N3-O4-H25 -180°; C1-C2-C5-N6 -1°; N7-C8-O9-C10 -132°; C8-O9-C10-N11 -126°; N15-C16-N17-H30 -160°	9.49
4	C2-N3-O4-H25 2°; C1-C2-C5-N6 25°; N7-C8-O9-C10 -108°; C8-O9-C10-N11 -17°; N15-C16-N17-H30 -14°	12.43

Cc1ccc(/C=C(/O)C[Si](C)(C)C)cc1

conformer	shape	energy above the lowest (kcal/mol)
1	C4-C5-C6-C7 128°; C6-C7-O8-H22 -3°; C6-C7-C9-Si10 -95°; C7-C9-Si10-C11 -59°	0.00
2	C4-C5-C6-C7 54°; C6-C7-O8-H22 5°; C6-C7-C9-Si10 101°; C7-C9-Si10-C11 -47°	0.07
3	C4-C5-C6-C7 -134°; C6-C7-O8-H22 6°; C6-C7-C9-Si10 113°; C7-C9-Si10-C11 -160°	0.14
4	C4-C5-C6-C7 -50°; C6-C7-O8-H22 -5°; C6-C7-C9-Si10 -111°; C7-C9-Si10-C11 40°	0.14
5	C4-C5-C6-C7 -140°; C6-C7-O8-H22 6°; C6-C7-C9-Si10 118°; C7-C9-Si10-C11 79°	0.21